## Geometry (calculated, gas phase, Å, at the energy minimum)

18
C8H7NOS
C -1.19 2.17 -1.71
H 1.11 2.34 -0.04
C 0.59 1.39 -0.08
H -0.92 3.20 -1.89
C 2.12 -1.45 2.15
H 2.95 -1.13 1.52
C -0.57 1.24 -0.89
H 1.91 -0.67 2.87
C -2.33 -0.03 -1.74
O 0.97 -1.77 1.38
H -1.11 -2.06 -0.07
C -0.67 -1.08 -0.11
C -1.22 -0.04 -0.91
N 1.07 0.42 0.65
C 0.45 -0.79 0.62
S -2.54 1.49 -2.46
H 2.38 -2.37 2.67
H -3.01 -0.84 -1.95
SMILES: COc1cc2cscc2cn1

19
C8H7N3O
C -1.73 0.76 -2.84
N -1.91 1.61 -0.60
C -0.33 -0.09 -1.29
H 3.05 -0.97 2.13
C -2.30 1.60 -1.84
C 2.18 -1.21 2.74
C -0.39 0.67 1.00
H 2.41 -1.11 3.79
N -0.76 -0.07 -2.59
C 0.71 -0.95 -0.92
H -2.10 0.81 -3.86
H 1.16 -1.60 -1.67
C 0.64 -0.22 1.25
C -0.89 0.74 -0.30
H -3.11 2.28 -2.11
H 1.86 -2.23 2.52
N 1.19 -1.02 0.31
O 1.12 -0.29 2.50
H -0.79 1.29 1.79
SMILES: COc1cc2nccnc2cn1

28
C10H7F4N3O4
H 0.49 -4.24 -1.48
C -0.03 -4.16 -0.52
C -2.05 -0.54 -0.36
C 0.15 -1.81 -0.41
C -0.53 -0.55 -0.29
F -2.61 -0.84 0.81
H 2.05 -2.82 -0.62
C 1.58 0.54 -0.34
C 2.23 -0.68 -0.51
C -1.85 3.16 1.56
C 1.52 -1.88 -0.53
C 0.19 0.63 -0.18
N 2.59 1.45 -0.34
H 2.52 2.45 -0.32
O 0.21 2.99 -0.19
F -2.58 3.60 0.51
N 3.58 -0.44 -0.61
O -0.65 -2.90 -0.39
C -0.31 1.97 0.21
O -0.97 4.09 1.98
H -2.52 2.90 2.37
N 3.77 0.84 -0.52
H -0.37 4.26 1.23
H 0.67 -4.34 0.30
O -1.26 1.93 1.15
F -2.51 -1.40 -1.27
F -2.50 0.66 -0.74
H -0.83 -4.89 -0.48
SMILES: COc1cc2nn[nH]c2c(C(=O)O[C@@H](O)F)c1C(F)(F)F

39
C16H16N4OSSi
C -0.61 1.74 1.95
C 1.25 0.51 -1.92
C -0.61 3.24 -0.65
N 0.67 -4.01 -2.97
H 2.60 1.79 1.32
C 0.20 -1.97 -1.25
H 1.95 3.42 1.52
H -0.64 2.71 2.45
O 1.71 1.77 -2.15
C -2.16 -1.70 2.95
H 3.35 1.35 -3.35
H 2.73 3.02 -3.34
C 2.46 1.97 -3.34
H -0.43 -5.12 -1.63
H -0.72 4.17 -0.08
C 2.04 2.58 0.82
C -0.77 -1.11 0.81
H -0.11 3.48 -1.58
H 2.02 -0.45 -3.69
C 1.47 -0.54 -2.77
H -1.64 1.41 1.79
H -3.94 -3.52 5.08
H 1.85 1.75 -4.22
N 1.16 -2.84 -3.28
N -3.35 -1.54 5.12
N -0.31 -3.19 -0.94
S -2.48 -0.53 4.16
Si 0.33 1.99 0.36
H -1.61 2.88 -0.88
C 0.94 -1.80 -2.43
C -3.41 -2.73 4.57
C -0.04 -4.13 -1.82
C -1.41 -1.42 1.78
H -0.12 1.03 2.63
C -2.75 -2.89 3.33
H -2.70 -3.79 2.75
C 0.51 0.39 -0.69
C -0.01 -0.85 -0.37
H 2.61 2.91 -0.04
SMILES: COc1cc2nncnc2c(C#Cc2ccns2)c1[Si](C)(C)C